Tautomers (computed, isolated molecules, 298.15 K, machine-learned potential, ±0.4 kcal/mol)

tautomer A: tautomer B | ΔH (A to B) (kcal/mol) | ΔG (A to B) (kcal/mol) | B at equilibrium (%)
CC#CC=NOC(C)=O: C=C(O)ON=CC#CC | 22.1 | 22.2 | <1
C#CCOC(=O)COC: C#CCOC(O)=COC | 24.9 | 25.0 | <1
CC(C)CC(=O)N=[N+]=[N-]: CC(C)C=C(O)N=[N+]=[N-] | 21.2 | 20.8 | <1
C#CCCCNC(C)=O: C#CCCCNC(=C)O | 25.9 | 26.3 | <1
C#CCCCNC(C)=O: C#CCCCN=C(C)O | 12.5 | 13.0 | <1
N#Cc1ccc2nc(C3CC3)[nH]c2c1: N#Cc1ccc2[nH]c(C3CC3)nc2c1 | 0.0 | 0.0 | 52
O=CC(=O)Cc1ccccc1: O=CC(O)=Cc1ccccc1 | -4.1 | -3.2 | >99
C=CCC(Br)N=O: C=CCC(Br)=NO | -17.3 | -17.1 | >99